## Conformers of N#CC/N=C\CBr, calculated (isolated molecules, atoms numbered as in the SMILES, hydrogens last, machine-learned potential, ±0.1 kcal/mol)

conformer,shape,ΔE (kcal/mol)
1,C2-C3-N4-C5 -73°; N4-C5-C6-Br7 -98°,0.00
2,C2-C3-N4-C5 176°; N4-C5-C6-Br7 -87°,1.09
3,C2-C3-N4-C5 66°; N4-C5-C6-Br7 -125°,1.17